## Bonds broken and formed, computed (gas phase, 298.15 K, bond dissociation enthalpies in kJ/mol, ±3 kJ/mol)

COP(=O)(OC)OCC(=O)OCC(C)(C)C + S (hydrogen sulfide) -> CC(C)(C)CS + COP(=O)(OC)OCC(=O)O: ΔH -14.5 kJ/mol
  broken: C-O in COP(=O)(OC)OCC(=O)OCC(C)(C)C 392.3, S-H in S (hydrogen sulfide) 380.5
  formed: C-S in CC(C)(C)CS 316.1, O-H in COP(=O)(OC)OCC(=O)O 471.2

COc1ccc(COC(=O)CCC#N)cc1 + N (ammonia) -> N#CCCN + COc1ccc(COC=O)cc1: ΔH 63.8 kJ/mol
  broken: C-C in COc1ccc(COC(=O)CCC#N)cc1 393.3, N-H in N (ammonia) 448.6
  formed: C-N in N#CCCN 365.9, C-H in COc1ccc(COC=O)cc1 412.2

CP(C)(=O)CC(=O)OC[N+](=O)[O-] + Cl (hydrogen chloride) -> O=[N+]([O-])CCl + CP(C)(=O)CC(=O)O: ΔH 16.4 kJ/mol
  broken: C-O in CP(C)(=O)CC(=O)OC[N+](=O)[O-] 372.1, Cl-H in Cl (hydrogen chloride) 431.1
  formed: C-Cl in O=[N+]([O-])CCl 322.9, O-H in CP(C)(=O)CC(=O)O 463.9

CP(C)COC(=O)CC=O + Br (hydrogen bromide) -> CP(C)CBr + O=CCC(=O)O: ΔH -25.8 kJ/mol
  broken: C-O in CP(C)COC(=O)CC=O 353.1, Br-H in Br (hydrogen bromide) 364.7
  formed: C-Br in CP(C)CBr 279.1, O-H in O=CCC(=O)O 464.5